Bond dissociation enthalpies of CSC(N)C(=O)OCN (calculated, gas phase, 298.15 K, some bonds left out, from a machine-learned potential, ±0.02 eV)

{"bond": "C-S", "radicals_formed": "[CH3] (methyl radical) + NCOC(=O)C(N)[S]", "bond_dissociation_enthalpy_ev": 3.271}
{"bond": "C-S", "radicals_formed": "C[S] + N[CH]C(=O)OCN", "bond_dissociation_enthalpy_ev": 2.313}
{"bond": "C-N", "radicals_formed": "CS[CH]C(=O)OCN + [NH2] (amino radical)", "bond_dissociation_enthalpy_ev": 3.224}
{"bond": "C-C", "radicals_formed": "CS[CH]N + NCO[C]=O", "bond_dissociation_enthalpy_ev": 3.568}
{"bond": "C-O", "radicals_formed": "CSC(N)[C]=O + NC[O]", "bond_dissociation_enthalpy_ev": 4.345}
{"bond": "C-N", "radicals_formed": "[CH2]OC(=O)C(N)SC + [NH2] (amino radical)", "bond_dissociation_enthalpy_ev": 3.951}
{"bond": "C-H", "radicals_formed": "[CH2]SC(N)C(=O)OCN + [H] (hydrogen atom)", "bond_dissociation_enthalpy_ev": 4.095}
{"bond": "C-H", "radicals_formed": "CS[C](N)C(=O)OCN + [H] (hydrogen atom)", "bond_dissociation_enthalpy_ev": 3.579}
{"bond": "N-H", "radicals_formed": "CSC([NH])C(=O)OCN + [H] (hydrogen atom)", "bond_dissociation_enthalpy_ev": 4.400}
{"bond": "C-H", "radicals_formed": "CSC(N)C(=O)O[CH]N + [H] (hydrogen atom)", "bond_dissociation_enthalpy_ev": 4.283}
{"bond": "N-H", "radicals_formed": "CSC(N)C(=O)OC[NH] + [H] (hydrogen atom)", "bond_dissociation_enthalpy_ev": 4.495}